# Acidities of CC(C)(C)CC(=O)SCC(F)F (computed, gas phase, 298.15 K, ±0.5 kcal/mol)

ion formed	atom	deprotonation enthalpy (kcal/mol)
CC(C)(C)[CH-]C(=O)SCC(F)F	C	351.1